## Bond dissociation enthalpy by substituent (calculated, isolated molecules, 298.15 K, ±1.7 kJ/mol)

{"substituent": "methylsulfinyl", "molecule": "CS(=O)CCN", "product": "[CH2]CS(C)=O + [NH2]", "bond_dissociation_enthalpy_kj_per_mol": 356}
{"substituent": "difluoromethyl", "molecule": "NCCC(F)F", "product": "[NH2] + [CH2]CC(F)F", "bond_dissociation_enthalpy_kj_per_mol": 361}
{"substituent": "chloromethyl", "molecule": "NCCCCl", "product": "[NH2] + [CH2]CCCl", "bond_dissociation_enthalpy_kj_per_mol": 361}
{"substituent": "4-pyridyl", "molecule": "NCCc1ccncc1", "product": "[NH2] + [CH2]Cc1ccncc1", "bond_dissociation_enthalpy_kj_per_mol": 363}
{"substituent": "methoxycarbonyl", "molecule": "COC(=O)CCN", "product": "[CH2]CC(=O)OC + [NH2]", "bond_dissociation_enthalpy_kj_per_mol": 364}
{"substituent": "phenoxy", "molecule": "NCCOc1ccccc1", "product": "[NH2] + [CH2]COc1ccccc1", "bond_dissociation_enthalpy_kj_per_mol": 365}
{"substituent": "acetamido", "molecule": "CC(=O)NCCN", "product": "[CH2]CNC(C)=O + [NH2]", "bond_dissociation_enthalpy_kj_per_mol": 368}
{"substituent": "hydroxymethyl", "molecule": "NCCCO", "product": "[NH2] + [CH2]CCO", "bond_dissociation_enthalpy_kj_per_mol": 370}

{"substituent": "cyano", "molecule": "N#CCOC(=O)c1cccc(S)c1", "product": "[CH2]C#N + [O]C(=O)c1cccc(S)c1", "bond_dissociation_enthalpy_kj_per_mol": 321}
{"substituent": "phenyl", "molecule": "O=C(OCc1ccccc1)c1cccc(S)c1", "product": "[O]C(=O)c1cccc(S)c1 + [CH2]c1ccccc1", "bond_dissociation_enthalpy_kj_per_mol": 322}
{"substituent": "carboxy", "molecule": "O=C(O)COC(=O)c1cccc(S)c1", "product": "[CH2]C(=O)O + [O]C(=O)c1cccc(S)c1", "bond_dissociation_enthalpy_kj_per_mol": 347}
{"substituent": "carbamoyl", "molecule": "NC(=O)COC(=O)c1cccc(S)c1", "product": "[CH2]C(N)=O + [O]C(=O)c1cccc(S)c1", "bond_dissociation_enthalpy_kj_per_mol": 355}
{"substituent": "dimethylamino", "molecule": "CN(C)COC(=O)c1cccc(S)c1", "product": "[CH2]N(C)C + [O]C(=O)c1cccc(S)c1", "bond_dissociation_enthalpy_kj_per_mol": 360}
{"substituent": "acetamido", "molecule": "CC(=O)NCOC(=O)c1cccc(S)c1", "product": "[CH2]NC(C)=O + [O]C(=O)c1cccc(S)c1", "bond_dissociation_enthalpy_kj_per_mol": 365}
{"substituent": "isopropyl", "molecule": "CC(C)COC(=O)c1cccc(S)c1", "product": "[CH2]C(C)C + [O]C(=O)c1cccc(S)c1", "bond_dissociation_enthalpy_kj_per_mol": 379}
{"substituent": "hydroxy", "molecule": "O=C(OCO)c1cccc(S)c1", "product": "[O]C(=O)c1cccc(S)c1 + [CH2]O", "bond_dissociation_enthalpy_kj_per_mol": 390}

{"substituent": "propynyl", "molecule": "CC#CCC(Cl)CO", "product": "[CH2]C#CC + OC[CH]Cl", "bond_dissociation_enthalpy_kj_per_mol": 329}
{"substituent": "4-fluorophenyl", "molecule": "OCC(Cl)Cc1ccc(F)cc1", "product": "OC[CH]Cl + [CH2]c1ccc(F)cc1", "bond_dissociation_enthalpy_kj_per_mol": 329}
{"substituent": "cyano", "molecule": "N#CCC(Cl)CO", "product": "[CH2]C#N + OC[CH]Cl", "bond_dissociation_enthalpy_kj_per_mol": 343}
{"substituent": "hydroxy", "molecule": "OCC(Cl)CO", "product": "[CH2]O + OC[CH]Cl", "bond_dissociation_enthalpy_kj_per_mol": 365}
{"substituent": "tert-butyl", "molecule": "CC(C)(C)CC(Cl)CO", "product": "[CH2]C(C)(C)C + OC[CH]Cl", "bond_dissociation_enthalpy_kj_per_mol": 370}
{"substituent": "H", "molecule": "CC(Cl)CO", "product": "[CH3] + OC[CH]Cl", "bond_dissociation_enthalpy_kj_per_mol": 379}